# Heats of reaction (calculated, gas phase, 298.15 K, ±0.03 eV)

reaction,ΔH (eV)
C#CCNc1cccc(OC)c1 + [H][H] = C=CCNc1cccc(OC)c1,-1.821
C#CCNc1cccc(OC)c1 + ClCl = C#CCNc1ccc(Cl)c(OC)c1 + Cl,-1.188
C#CCNc1cccc(OC)c1 + C = C#CC + CNc1cccc(OC)c1,0.045
C#CCNc1cccc(OC)c1 + ClCl = C#CC(Cl)Nc1cccc(OC)c1 + Cl,-1.310
C#CCNc1cccc(S(C)(=O)=O)c1 + C = C#C + CCNc1cccc(S(C)(=O)=O)c1,0.185
C#CCNc1cccc(S(C)(=O)=O)c1 + ClCl = C#CCNc1cccc(S(=O)(=O)CCl)c1 + Cl,-1.012
C#CCNc1cccc(S(C)(=O)=O)c1 + O[N+](=O)[O-] = C#CCNc1cc(S(C)(=O)=O)ccc1[N+](=O)[O-] + O,-1.300
C#CCNc1cccc(S(C)(=O)=O)c1 + [H][H] = C=CCNc1cccc(S(C)(=O)=O)c1,-1.832
C#CCNc1cccc(SC)c1 + ClCl = C#CCNc1ccc(Cl)c(SC)c1 + Cl,-1.213
C#CCNc1cccc(SC)c1 + O[N+](=O)[O-] = C#CCNc1ccc([N+](=O)[O-])c(SC)c1 + O,-1.165
C#CCNc1cccc(SC)c1 + ClCl = C#CC(Cl)Nc1cccc(SC)c1 + Cl,-1.321
C#CCNc1cccc(SC)c1 + C = C#CC + CNc1cccc(SC)c1,0.074
C#CCNc1ccccc1 + O[N+](=O)[O-] = C#CCNc1cccc([N+](=O)[O-])c1 + O,-1.362
C#CCNc1ccccc1 + ClCl = C#CCNc1cccc(Cl)c1 + Cl,-1.296
C#CCNc1ccccc1 + [H][H] = C=CCNc1ccccc1,-1.822
C#CCNc1ccccc1 + ClCl = C#CCNc1ccccc1Cl + Cl,-1.331
C#Cc1cccc(NC)c1 + ClCl = C#Cc1ccc(Cl)c(NC)c1 + Cl,-1.330
C#Cc1cccc(NC)c1 + O[N+](=O)[O-] = C#Cc1cc(NC)cc([N+](=O)[O-])c1 + O,-1.326
C#Cc1cccc(NC)c1 + ClCl = C#Cc1cc(NC)ccc1Cl + Cl,-1.218
C#Cc1cccc(NC)c1 + ClCl = C#Cc1cccc(NCCl)c1 + Cl,-1.389
C#Cc1cccc(NCBr)c1 + [H][H] = C=Cc1cccc(NCBr)c1,-1.788
C#Cc1cccc(NCBr)c1 + ClCl = C#Cc1cccc(NCBr)c1Cl + Cl,-1.260
C#Cc1cccc(NCBr)c1 + O[N+](=O)[O-] = C#Cc1cc(NCBr)cc([N+](=O)[O-])c1 + O,-1.277
C#Cc1cccc(NCBr)c1 + C = C#C + Cc1cccc(NCBr)c1,0.335
C#Cc1cccc(NCC#N)c1 + ClCl = C#Cc1cccc(NC(Cl)C#N)c1 + Cl,-1.178
C#Cc1cccc(NCC#N)c1 + C = C#Cc1cccc(NC)c1 + CC#N,-0.035
C#Cc1cccc(NCC#N)c1 + O[N+](=O)[O-] = C#Cc1cc(NCC#N)cc([N+](=O)[O-])c1 + O,-1.273
C#Cc1cccc(NCC#N)c1 + O = C#Cc1cccc(NCC(N)=O)c1,-0.964
C#Cc1cccc(NCC(=O)OC)c1 + ClCl = C#Cc1cc(Cl)cc(NCC(=O)OC)c1 + Cl,-1.269
C#Cc1cccc(NCC(=O)OC)c1 + O = C#Cc1cccc(NCC(=O)O)c1 + CO,0.226
C#Cc1cccc(NCC(=O)OC)c1 + O[N+](=O)[O-] = C#Cc1cccc(NCC(=O)OC)c1[N+](=O)[O-] + O,-1.102
C#Cc1cccc(NCC(=O)OC)c1 + ClCl = C#Cc1cccc(NC(Cl)C(=O)OC)c1 + Cl,-1.308